Bonds broken and formed (calculated, gas phase, 298.15 K, bond dissociation enthalpies in kJ/mol, ±2 kJ/mol)

O=[N+]([O-])C1CCCC(S)N1 + CCl (chloromethane) → C[N+](=O)[O-] (nitromethane) + SC1CCCC(Cl)N1: ΔH -5 kJ/mol
  broken: N-C in O=[N+]([O-])C1CCCC(S)N1 247, C-Cl in CCl (chloromethane) 350
  formed: N-C in C[N+](=O)[O-] (nitromethane) 253, C-Cl in SC1CCCC(Cl)N1 349